Computed conformers (gas phase, atoms numbered as in the SMILES, hydrogens last, ±0.1 kcal/mol)

**ClC1(/C=N/c2ncccn2)CCCC1**

conformer,shape,energy above the lowest (kcal/mol)
1,Cl1-C2-C3-N4 128°; C3-N4-C5-N6 138°,0.00
2,Cl1-C2-C3-N4 -130°; C3-N4-C5-N6 41°,0.06
3,Cl1-C2-C3-N4 136°; C3-N4-C5-N6 42°,0.09
4,Cl1-C2-C3-N4 -134°; C3-N4-C5-N6 -139°,0.83

**ClC1(/C=N\c2ncccn2)CCCC1**

conformer,shape,energy above the lowest (kcal/mol)
1,Cl1-C2-C3-N4 157°; C3-N4-C5-N6 -107°,0.00
2,Cl1-C2-C3-N4 119°; C3-N4-C5-N6 -84°,0.02
3,Cl1-C2-C3-N4 -169°; C3-N4-C5-N6 99°,0.11

**Cl[C@@]1(/C=N/c2ncncn2)CCC[C@@H](CC[C@@H]2CCCN2)C1**

conformer,shape,energy above the lowest (kcal/mol)
1,Cl1-C2-C3-N4 122°; C3-N4-C5-N6 133°; C13-C14-C15-C16 -77°; C14-C15-C16-C17 176°; C15-C16-C17-C18 -64°; Cl1 on C2 axial; C3 on C2 equatorial; C15 on C14 axial,0.00
2,Cl1-C2-C3-N4 -123°; C3-N4-C5-N6 49°; C13-C14-C15-C16 -70°; C14-C15-C16-C17 -59°; C15-C16-C17-C18 -157°; Cl1 on C2 axial; C3 on C2 equatorial; C15 on C14 axial,0.55
3,Cl1-C2-C3-N4 136°; C3-N4-C5-N6 46°; C13-C14-C15-C16 -165°; C14-C15-C16-C17 -174°; C15-C16-C17-C18 -63°,1.85
4,Cl1-C2-C3-N4 135°; C3-N4-C5-N6 -49°; C13-C14-C15-C16 -60°; C14-C15-C16-C17 -175°; C15-C16-C17-C18 -64°,2.21
5,Cl1-C2-C3-N4 142°; C3-N4-C5-N6 -132°; C13-C14-C15-C16 -59°; C14-C15-C16-C17 -176°; C15-C16-C17-C18 -64°,2.37

**Cl[C@@]1(/C=N/c2ncncn2)CCC[C@H](CC[C@@H]2CCCN2)C1**

conformer,shape,energy above the lowest (kcal/mol)
1,Cl1-C2-C3-N4 127°; C3-N4-C5-N6 -45°; C13-C14-C15-C16 -180°; C14-C15-C16-C17 -55°; C15-C16-C17-C18 -60°; Cl1 on C2 axial; C3 on C2 equatorial; C15 on C14 equatorial,0.00
2,Cl1-C2-C3-N4 130°; C3-N4-C5-N6 138°; C13-C14-C15-C16 173°; C14-C15-C16-C17 -174°; C15-C16-C17-C18 -177°; Cl1 on C2 axial; C3 on C2 equatorial; C15 on C14 equatorial,0.33
3,Cl1-C2-C3-N4 -129°; C3-N4-C5-N6 46°; C13-C14-C15-C16 65°; C14-C15-C16-C17 177°; C15-C16-C17-C18 -63°; Cl1 on C2 axial; C3 on C2 equatorial; C15 on C14 equatorial,0.39
4,Cl1-C2-C3-N4 125°; C3-N4-C5-N6 -47°; C13-C14-C15-C16 63°; C14-C15-C16-C17 176°; C15-C16-C17-C18 -64°; Cl1 on C2 axial; C3 on C2 equatorial; C15 on C14 equatorial,0.40
5,Cl1-C2-C3-N4 135°; C3-N4-C5-N6 -129°; C13-C14-C15-C16 63°; C14-C15-C16-C17 177°; C15-C16-C17-C18 -64°; Cl1 on C2 axial; C3 on C2 equatorial; C15 on C14 equatorial,0.64

**Cl[C@@]1(/C=N\c2ncncn2)CCC[C@@H](CC[C@H]2CCCN2)C1**

conformer,shape,energy above the lowest (kcal/mol)
1,Cl1-C2-C3-N4 95°; C3-N4-C5-N6 106°; C13-C14-C15-C16 -178°; C14-C15-C16-C17 62°; C15-C16-C17-C18 165°; Cl1 on C2 equatorial; C3 on C2 axial; C15 on C14 equatorial,0.00
2,Cl1-C2-C3-N4 -38°; C3-N4-C5-N6 113°; C13-C14-C15-C16 -65°; C14-C15-C16-C17 -173°; C15-C16-C17-C18 179°; Cl1 on C2 equatorial; C3 on C2 axial; C15 on C14 equatorial,1.20
3,Cl1-C2-C3-N4 -40°; C3-N4-C5-N6 112°; C13-C14-C15-C16 -65°; C14-C15-C16-C17 -58°; C15-C16-C17-C18 -47°; Cl1 on C2 equatorial; C3 on C2 axial; C15 on C14 equatorial,2.27
4,Cl1-C2-C3-N4 37°; C3-N4-C5-N6 74°; C13-C14-C15-C16 -63°; C14-C15-C16-C17 -59°; C15-C16-C17-C18 -44°; Cl1 on C2 equatorial; C3 on C2 axial; C15 on C14 equatorial,2.64
5,Cl1-C2-C3-N4 -41°; C3-N4-C5-N6 -75°; C13-C14-C15-C16 68°; C14-C15-C16-C17 90°; C15-C16-C17-C18 61°; Cl1 on C2 equatorial; C3 on C2 axial; C15 on C14 equatorial,4.15

**ClC1(/N=C/[C@@H]2CC[C@@H]3CCS[C@@H]3[C@@H]3CCNCO[C@H]32)CCCC1**

conformer,shape,energy above the lowest (kcal/mol)
1,Cl1-C2-N3-C4 2°; N3-C4-C5-C6 -2°,0.00
2,Cl1-C2-N3-C4 -3°; N3-C4-C5-C6 -60°,1.32
3,Cl1-C2-N3-C4 1°; N3-C4-C5-C6 11°,2.74
4,Cl1-C2-N3-C4 -2°; N3-C4-C5-C6 -96°,2.74
5,Cl1-C2-N3-C4 180°; N3-C4-C5-C6 -1°,5.06